Conformers of CO[C@H]1CCC[C@@H](NC(=O)c2ccccn2)S1, computed (gas phase, atoms numbered as in the SMILES, hydrogens last, from a machine-learned potential, ±0.4 kJ/mol)

| conformer | shape | energy above the lowest (kJ/mol) |
| --- | --- | --- |
| 1 | C1-O2-C3-C4 166°; C6-C7-N8-C9 -132°; C7-N8-C9-O10 5°; N8-C9-C11-C12 -179°; O2 on C3 equatorial; N8 on C7 equatorial | 0.0 |
| 2 | C1-O2-C3-C4 169°; C6-C7-N8-C9 -153°; C7-N8-C9-O10 10°; N8-C9-C11-C12 -176° | 0.7 |
| 3 | C1-O2-C3-C4 169°; C6-C7-N8-C9 -109°; C7-N8-C9-O10 1°; N8-C9-C11-C12 180° | 4.5 |
| 4 | C1-O2-C3-C4 -54°; C6-C7-N8-C9 -127°; C7-N8-C9-O10 5°; N8-C9-C11-C12 -179°; O2 on C3 equatorial; N8 on C7 equatorial | 8.9 |
| 5 | C1-O2-C3-C4 87°; C6-C7-N8-C9 -130°; C7-N8-C9-O10 5°; N8-C9-C11-C12 -180°; O2 on C3 equatorial; N8 on C7 equatorial | 10.5 |